# Electron affinities of radicals (computed, isolated molecules, 298.15 K, ±2 kJ/mol)

radical: anion; electron affinity (kJ/mol)
CC(=O)N[CH]C(=O)OCN(C)C: CC(=O)N[CH-]C(=O)OCN(C)C; 161.7
CC(=O)N[CH]C(=O)OCN: CC(=O)N[CH-]C(=O)OCN; 162.1
[CH2]C(=O)NCC(=O)OCN(C)C: [CH2-]C(=O)NCC(=O)OCN(C)C; 164.7
[CH2]C(=O)NCC(=O)OCOC(C)=O: [CH2-]C(=O)NCC(=O)OCOC(C)=O; 180.2
[CH2]C(=O)NCC(=O)OCN: [CH2-]C(=O)NCC(=O)OCN; 181.4
CC(=O)N[CH]C(=O)OCOC(C)=O: CC(=O)N[CH-]C(=O)OCOC(C)=O; 194.5
[CH2]C(=O)OCOC(=O)CNC(C)=O: [CH2-]C(=O)OCOC(=O)CNC(C)=O; 256.8
CC(=O)[N]CC(=O)OCN(C)C: CC(=O)[N-]CC(=O)OCN(C)C; 292.6
CC(=O)[N]CC(=O)OCN: CC(=O)[N-]CC(=O)OCN; 298.8
CC(=O)[N]CC(=O)OCOC(C)=O: CC(=O)[N-]CC(=O)OCOC(C)=O; 309.4